# Computed reaction thermochemistry (isolated molecules, 298.15 K, ±3 kJ/mol)

reaction: type | heat of reaction (kJ/mol) | ΔG (kJ/mol)
C=CC(COC)OC=C[Si](C)(C)C + BrBr -> C=CC(COC)OC(Br)C(Br)[Si](C)(C)C: addition of bromine to the C=C bond | -116 | -64
C=CC(COC)OC=C[Si](C)(C)C + O -> C=CC(COC)OC(O)C[Si](C)(C)C: addition of water to the C=C bond | -64 | -14
C=CC(COC)OC=C[Si](C)(C)C + O -> COCC(OC=C[Si](C)(C)C)C(C)O: addition of water to the C=C bond | -60 | -9
C=CC(COC)OC=C[Si](C)(C)C + BrBr -> COCC(OC=C[Si](C)(C)C)C(Br)CBr: addition of bromine to the C=C bond | -123 | -71
C=CC(COC)OC=C[Si](C)(C)C + C -> C=CC(C)OC=C[Si](C)(C)C + COC: exchange of groups with methane | 16 | 11
C=CC(COC)OC=C[Si](C)(C)C + [H][H] -> C=CC(COC)OCC[Si](C)(C)C: hydrogenation of the C=C bond | -101 | -65
C=CC(COC)OC=C[Si](C)(C)C + C=CC=C -> C=CC(COC)OC1CC=CCC1[Si](C)(C)C: Diels-Alder reaction with 1,3-butadiene | -147 | -81
C=CC(COC)OC=C[Si](C)(C)C + C=CC=C -> COCC(OC=C[Si](C)(C)C)C1CC=CCC1: Diels-Alder reaction with 1,3-butadiene | -167 | -102
C=Cc1cc(O)on1 + ClCl -> C=Cc1noc(O)c1Cl + Cl: chlorination of the aromatic ring | -98 | -96
C=Cc1cc(O)on1 + Br -> Oc1cc(CCBr)no1: addition of hydrogen bromide to the C=C bond | -61 | -17
C=Cc1cc(O)on1 + C -> C=C + Cc1cc(O)on1: exchange of groups with methane | 24 | 20
C=Cc1cc(O)on1 + Cl -> CC(Cl)c1cc(O)on1: addition of hydrogen chloride to the C=C bond | -57 | -13
C=Cc1cc(O)on1 + O[N+](=O)[O-] -> C=Cc1noc(O)c1[N+](=O)[O-] + O: nitration of the aromatic ring with nitric acid | -121 | -113
C=Cc1cc(O)on1 + Br -> CC(Br)c1cc(O)on1: addition of hydrogen bromide to the C=C bond | -66 | -22
C=Cc1cc(O)on1 + O -> CC(O)c1cc(O)on1: addition of water to the C=C bond | -40 | 6
C=Cc1cc(O)on1 + BrBr -> Oc1cc(C(Br)CBr)no1: addition of bromine to the C=C bond | -104 | -57
CC(=O)Oc1cccnc1C1CC1 + O[N+](=O)[O-] -> CC(=O)Oc1c([N+](=O)[O-])ccnc1C1CC1 + O: nitration of the aromatic ring with nitric acid | -105 | -96
CC(=O)Oc1cccnc1C1CC1 + O -> CC(=O)O + Oc1cccnc1C1CC1: hydrolysis of the C(=O)-O bond | -6 | -12
CC(=O)Oc1cccnc1C1CC1 + ClCl -> CC(=O)Oc1c(Cl)ccnc1C1CC1 + Cl: chlorination of the aromatic ring | -120 | -117
CC(=O)Oc1cccnc1C1CC1 + [H][H] -> CC(=O)Oc1cccnc1C(C)C: opening of the three-membered ring with hydrogen | -151 | -117
CC(=O)Oc1cccnc1C1CC1 + ClCl -> CC(=O)Oc1cccnc1C1(Cl)CC1 + Cl: chlorination of a saturated carbon | -111 | -106
CC(=O)Oc1cccnc1C1CC1 + [H][H] -> CCCc1ncccc1OC(C)=O: opening of the three-membered ring with hydrogen | -146 | -114
CC(=O)Oc1cccnc1C1CC1 + ClCl -> CC(=O)Oc1cc(Cl)cnc1C1CC1 + Cl: chlorination of the aromatic ring | -118 | -115
CC(=O)Oc1cccnc1C1CC1 + ClCl -> CC(=O)Oc1cccnc1C1CC1Cl + Cl: chlorination of a saturated carbon | -120 | -117
COC(=O)CC=Cc1cccc(C(C)=O)c1 + O -> COC(=O)CC=Cc1cccc(C(C)(O)O)c1: hydration of the carbonyl group | -12 | 37
COC(=O)CC=Cc1cccc(C(C)=O)c1 + ClCl -> COC(=O)CC=Cc1cccc(C(=O)CCl)c1 + Cl: chlorination of a saturated carbon | -101 | -97
COC(=O)CC=Cc1cccc(C(C)=O)c1 + CO -> COC(=O)CC=Cc1cccc(C(C)(O)OC)c1: addition of methanol to the carbonyl group | -27 | 29
COC(=O)CC=Cc1cccc(C(C)=O)c1 + Cl -> COC(=O)CC(Cl)Cc1cccc(C(C)=O)c1: addition of hydrogen chloride to the C=C bond | -60 | -11
COC(=O)CC=Cc1cccc(C(C)=O)c1 + Cl -> COC(=O)CCC(Cl)c1cccc(C(C)=O)c1: addition of hydrogen chloride to the C=C bond | -58 | -10
COC(=O)CC=Cc1cccc(C(C)=O)c1 + CN -> CN=C(C)c1cccc(C=CCC(=O)OC)c1 + O: imine formation with methylamine | 8 | 15
COC(=O)CC=Cc1cccc(C(C)=O)c1 + [H][H] -> COC(=O)CC=Cc1cccc(C(C)O)c1: hydrogenation of the C=O bond | -51 | -14
COC(=O)CC=Cc1cccc(C(C)=O)c1 + O[N+](=O)[O-] -> COC(=O)CC=Cc1ccc([N+](=O)[O-])c(C(C)=O)c1 + O: nitration of the aromatic ring with nitric acid | -103 | -98